**Octopus cut from copper chloride, Cu22Cl22, calculated**

Root-mean-square spreads of the atoms along three axes (Å): as cut 4.9 × 3.6 × 1.7, relaxed 3.6 × 2.7 × 1.6

Energy released: 25.2 eV, ±2%

As cut (Å):
Cl -3.97 -6.64 -1.30
Cl -3.99 -4.02 1.33
Cl -3.99 1.35 1.32
Cu -2.66 -7.98 -0.01
Cu -2.69 -5.32 2.62
Cu -2.66 -2.62 0.01
Cu -2.66 -0.03 2.65
Cu -2.63 2.63 -0.02
Cl -1.35 -6.67 1.35
Cl -1.36 -1.32 1.33
Cl -1.32 1.30 -1.32
Cl -1.35 3.94 1.33
Cu 0.02 -5.28 -0.01
Cu -0.03 -2.68 2.65
Cu 0.00 0.03 0.01
Cl 1.33 -3.96 1.35
Cl 1.34 -1.38 -1.31
Cl 1.30 1.34 1.32
Cl 1.33 4.01 3.97
Cl 1.35 6.65 1.33
Cu 2.67 -7.97 0.05
Cu 2.67 -5.31 2.66
Cu 2.66 -2.67 -0.01
Cu 2.66 0.02 2.64
Cu 2.64 2.71 -0.01
Cu 2.64 5.32 2.66
Cu 2.66 7.98 -0.00
Cl 4.01 -9.28 -1.32
Cl 3.97 -6.63 1.31
Cl 4.01 -1.34 1.32
Cl 3.96 3.99 1.34
Cl 3.96 6.64 -1.29
Cl 4.01 9.27 -3.99
Cu 5.30 -7.98 -2.66
Cu 5.34 -2.66 2.68
Cu 5.29 2.67 2.67
Cu 5.33 8.00 -2.64
Cl 6.64 -3.97 1.32
Cl 6.62 1.32 1.31
Cl 6.65 3.98 -1.30
Cu 7.97 -5.34 -2.67
Cu 8.00 -2.63 0.04
Cu 7.94 2.67 -0.01
Cl 9.26 -4.00 -1.31

Relaxed (Å):
Cl -1.89 -2.50 -1.22
Cl -3.85 -4.68 2.59
Cl -2.50 1.75 -0.87
Cu -1.44 -4.51 -0.79
Cu -2.40 -5.62 1.35
Cu -2.77 -2.87 2.25
Cu -2.06 0.31 0.62
Cu -0.44 2.68 -1.12
Cl -1.02 -6.49 -0.05
Cl -1.64 -1.04 2.25
Cl 0.42 1.33 -2.62
Cl -0.34 4.37 0.22
Cu 1.00 -4.87 0.45
Cu -0.46 -2.49 0.57
Cu 2.12 1.01 -1.37
Cl 0.38 -3.85 2.29
Cl 1.56 -1.73 -0.63
Cl 0.85 1.21 1.43
Cl 4.41 3.01 3.00
Cl 3.04 5.67 -0.08
Cu 3.41 -5.42 1.08
Cu 4.79 -4.93 3.16
Cu 2.14 -0.76 1.35
Cu 2.62 2.15 2.17
Cu 5.88 2.90 -1.62
Cu 3.88 4.33 1.34
Cu 1.38 4.47 -1.08
Cl 2.50 -5.58 -1.01
Cl 3.71 -6.74 2.85
Cl 2.82 -1.34 3.44
Cl 6.50 3.90 0.16
Cl 5.39 1.91 -3.45
Cl 2.00 4.46 -3.19
Cu 2.70 -3.28 2.14
Cu 4.89 -1.12 2.77
Cu 6.18 2.07 1.31
Cu 3.66 3.13 -3.21
Cl 6.17 -3.28 3.24
Cl 6.59 -0.04 1.86
Cl 3.96 0.99 -0.23
Cu 3.14 -3.35 -0.37
Cu 5.04 -3.34 1.24
Cu 5.21 -0.87 0.12
Cl 5.39 -2.80 -0.93